# Vibrations, computed (gas phase, harmonic)

## NC(=O)c1ccc(Cl)c(C=O)c1, C8H6ClNO2

Vibrational wavenumbers, cm⁻¹: 47, 84, 106, 146, 172, 208, 281, 295, 314, 330, 441, 462, 489, 508, 528, 572, 639, 675, 711, 762, 770, 866, 935, 944, 1002, 1021, 1069, 1094, 1144, 1154, 1211, 1286, 1324, 1392, 1421, 1432, 1510, 1615, 1629, 1646, 1743, 1760, 3015, 3193, 3208, 3220, 3606, 3740
Zero-point energy: 79.7 kcal/mol
Entropy at 298.15 K (vibrations below 60 cm^-1 counted as 60): 434.4 J/(mol K)
Rotational constants (GHz): 1.395, 0.521, 0.381

## NC(=O)c1ccc(N)cc1C(=O)OC[N+](=O)[O-], C9H9N3O5

Vibrational wavenumbers, cm⁻¹: 19, 29, 50, 83, 92, 96, 113, 163, 194, 259, 272, 315, 330, 342, 349, 376, 401, 408, 456, 500, 540, 546, 554, 573, 594, 643, 686, 699, 720, 730, 783, 790, 808, 845, 898, 916, 932, 971, 1044, 1093, 1111, 1113, 1142, 1175, 1179, 1256, 1292, 1302, 1346, 1353, 1384, 1392, 1414, 1472, 1480, 1550, 1627, 1628, 1636, 1654, 1673, 1752, 1827, 3124, 3177, 3179, 3196, 3205, 3582, 3593, 3689, 3724
Zero-point energy: 119.3 kcal/mol
Entropy at 298.15 K (vibrations below 60 cm^-1 counted as 60): 529.0 J/(mol K)
Rotational constants (GHz): 0.677, 0.334, 0.236

## NC(=O)c1ccc(/N=C/Oc2nnsn2)nc1, C8H6N6O2S

Vibrational wavenumbers, cm⁻¹: 14, 29, 39, 60, 65, 109, 162, 213, 232, 238, 313, 352, 368, 416, 457, 474, 498, 523, 537, 563, 567, 606, 645, 658, 672, 742, 755, 799, 818, 835, 880, 882, 941, 957, 997, 1013, 1025, 1040, 1097, 1137, 1161, 1194, 1218, 1270, 1288, 1331, 1342, 1373, 1390, 1416, 1504, 1520, 1610, 1631, 1644, 1703, 1760, 3167, 3194, 3209, 3224, 3599, 3732
Zero-point energy: 96.1 kcal/mol
Entropy at 298.15 K (vibrations below 60 cm^-1 counted as 60): 512.4 J/(mol K)
Rotational constants (GHz): 1.515, 0.151, 0.143

## NC(=O)c1ccc(NN(C(=O)O)C(F)(F)F)[nH]1, C7H7F3N4O3

Vibrational wavenumbers, cm⁻¹: 20, 34, 40, 52, 79, 85, 142, 143, 197, 226, 246, 276, 326, 357, 403, 409, 439, 476, 507, 526, 544, 548, 592, 614, 627, 642, 659, 676, 723, 739, 766, 775, 803, 804, 864, 894, 987, 1023, 1063, 1072, 1094, 1148, 1165, 1198, 1224, 1262, 1288, 1310, 1318, 1393, 1444, 1460, 1482, 1533, 1559, 1614, 1634, 1743, 1807, 3243, 3267, 3539, 3610, 3639, 3746, 3796
Zero-point energy: 102.8 kcal/mol
Entropy at 298.15 K (vibrations below 60 cm^-1 counted as 60): 531.7 J/(mol K)
Rotational constants (GHz): 0.884, 0.267, 0.225

## NC(=O)c1ccc(O)c(F)c1Nc1ccccc1, C13H11FN2O2

Vibrational wavenumbers, cm⁻¹: 35, 47, 66, 82, 104, 167, 193, 210, 269, 300, 313, 319, 330, 357, 389, 417, 424, 454, 500, 516, 541, 555, 578, 603, 606, 626, 642, 677, 705, 723, 742, 745, 771, 796, 828, 843, 875, 910, 956, 963, 980, 996, 1017, 1048, 1076, 1106, 1109, 1166, 1171, 1198, 1210, 1237, 1269, 1292, 1319, 1348, 1359, 1392, 1402, 1469, 1496, 1529, 1540, 1564, 1624, 1636, 1646, 1653, 1669, 1729, 3179, 3183, 3193, 3196, 3199, 3210, 3223, 3490, 3599, 3732, 3806
Zero-point energy: 139.3 kcal/mol
Entropy at 298.15 K (vibrations below 60 cm^-1 counted as 60): 513.5 J/(mol K)
Rotational constants (GHz): 0.590, 0.331, 0.232

## NC(=O)c1ccc(OC(=O)[C@@H]2CCCOCC2)cc1, C14H17NO4

Vibrational wavenumbers, cm⁻¹: 24, 34, 49, 64, 77, 102, 111, 162, 205, 210, 246, 282, 299, 328, 352, 361, 375, 381, 408, 420, 456, 487, 513, 553, 572, 579, 617, 641, 657, 702, 734, 769, 787, 812, 836, 843, 846, 860, 875, 895, 902, 944, 958, 977, 993, 1018, 1037, 1045, 1076, 1092, 1123, 1125, 1145, 1147, 1166, 1187, 1199, 1229, 1242, 1248, 1272, 1299, 1305, 1327, 1329, 1337, 1358, 1381, 1382, 1387, 1401, 1407, 1423, 1442, 1490, 1494, 1501, 1509, 1522, 1547, 1628, 1634, 1655, 1757, 1815, 3004, 3019, 3032, 3041, 3055, 3060, 3077, 3097, 3103, 3109, 3123, 3188, 3203, 3217, 3218, 3601, 3734
Zero-point energy: 187.1 kcal/mol
Entropy at 298.15 K (vibrations below 60 cm^-1 counted as 60): 553.1 J/(mol K)
Rotational constants (GHz): 1.061, 0.172, 0.164